**Reaction energies, calculated (isolated molecules, 298.15 K, machine-learned potential, ±0.03 eV)**

reaction	type	ΔH (eV)	Gibbs energy of reaction (eV)	log10 K
N#CC(CBr)C(N)=O + water, O -> NC(=O)C(CBr)C(N)=O	addition of water to the C≡N bond	-0.898	-0.368	6.2
N#CC(CBr)C(N)=O -> C=C(C#N)C(N)=O + hydrogen bromide, Br	loss of hydrogen bromide	0.541	0.079	-1.3
N#CC(CBr)C(N)=O + ammonia, N -> N#CC(CN)C(N)=O + hydrogen bromide, Br	exchange of bromine for amino	0.086	0.129	-2.2
N#CC(CBr)C(N)=O + chlorine, ClCl -> N#CC(C(N)=O)C(Cl)Br + hydrogen chloride, Cl	chlorination of a saturated carbon	-1.069	-1.041	17.6
N#CC(CBr)C(N)=O + methane, C -> acetamide, CC(N)=O + N#CCCBr	exchange of groups with methane	0.082	-0.079	1.3
N#CC(CBr)C(N)=O + water, O -> ammonia, N + N#CC(CBr)C(=O)O	hydrolysis of the C(=O)-N bond	0.215	0.211	-3.6
N#CC(CBr)C(N)=O + hydrogen chloride, Cl -> N#CC(CCl)C(N)=O + hydrogen bromide, Br	exchange of bromine for chlorine	0.091	0.088	-1.5
N#CC(CBr)C(N)=O + methane, C -> hydrogen cyanide, C#N + CC(CBr)C(N)=O	exchange of groups with methane	0.236	0.216	-3.6
N#CC(CBr)c1ccc(Cl)cc1 + nitric acid, O[N+](=O)[O-] -> N#CC(CBr)c1ccc(Cl)c([N+](=O)[O-])c1 + water, O	nitration of the aromatic ring with nitric acid	-0.964	-0.892	15.1
N#CC(CBr)c1ccc(Cl)cc1 + ammonia, N -> N#CC(CN)c1ccc(Cl)cc1 + hydrogen bromide, Br	exchange of bromine for amino	0.075	0.095	-1.6
N#CC(CBr)c1ccc(Cl)cc1 + water, O -> NC(=O)C(CBr)c1ccc(Cl)cc1	addition of water to the C≡N bond	-0.887	-0.403	6.8
N#CC(CBr)c1ccc(Cl)cc1 + methane, C -> Cc1ccc(Cl)cc1 + N#CCCBr	exchange of groups with methane	0.084	-0.061	1.0
N#CC(CBr)c1ccc(Cl)cc1 + methane, C -> bromoethane, CCBr + N#CCc1ccc(Cl)cc1	exchange of groups with methane	0.095	-0.021	0.4
N#CC(CBr)c1ccc(Cl)cc1 + chlorine, ClCl -> N#CC(CBr)c1ccc(Cl)c(Cl)c1 + hydrogen chloride, Cl	chlorination of the aromatic ring	-1.163	-1.126	19.0
N#CC(CBr)c1ccc(Cl)cc1 + chlorine, ClCl -> N#CC(CBr)c1ccc(Cl)cc1Cl + hydrogen chloride, Cl	chlorination of the aromatic ring	-1.244	-1.209	20.4
N#CC(CBr)c1ccc(Cl)cc1 + chlorine, ClCl -> N#CC(c1ccc(Cl)cc1)C(Cl)Br + hydrogen chloride, Cl	chlorination of a saturated carbon	-1.068	-1.033	17.5
N#CC(CC(=O)O)B(O)O + methane, C -> hydrogen cyanide, C#N + CC(CC(=O)O)B(O)O	exchange of groups with methane	0.461	0.459	-7.8
N#CC(CC(=O)O)B(O)O + methanol, CO -> COC(=O)CC(C#N)B(O)O + water, O	esterification with methanol	-0.233	-0.177	3.0
N#CC(CC(=O)O)B(O)O + methane, C -> CCC(C#N)B(O)O + formic acid, O=CO	exchange of groups with methane	0.429	0.331	-5.6
N#CC(CC(=O)O)B(O)O + methylamine, CN -> CNC(=O)CC(C#N)B(O)O + water, O	condensation of the acid with methylamine	-0.333	-0.292	4.9
N#CC(CC(=O)O)B(O)O -> CC(C#N)B(O)O + carbon dioxide, O=C=O	loss of carbon dioxide	-0.253	-0.732	12.4
N#CC(CC(=O)O)B(O)O + chlorine, ClCl -> N#CC(Cl)(CC(=O)O)B(O)O + hydrogen chloride, Cl	chlorination of a saturated carbon	-1.011	-0.975	16.5
N#CC(CC(=O)O)B(O)O + water, O -> NC(=O)C(CC(=O)O)B(O)O	addition of water to the C≡N bond	-0.732	-0.251	4.2
N#CC(CC(=O)O)B(O)O + chlorine, ClCl -> N#CC(B(O)O)C(Cl)C(=O)O + hydrogen chloride, Cl	chlorination of a saturated carbon	-0.924	-0.900	15.2
N#CC(CC1CO1)C1CCC1 + chlorine, ClCl -> N#CC(CC1OC1Cl)C1CCC1 + hydrogen chloride, Cl	chlorination of a saturated carbon	-1.320	-1.288	21.8
N#CC(CC1CO1)C1CCC1 + chlorine, ClCl -> N#CC(CC1CO1)C1CCC1Cl + hydrogen chloride, Cl	chlorination of a saturated carbon	-1.399	-1.357	22.9
N#CC(CC1CO1)C1CCC1 + water, O -> N#CC(CC(O)CO)C1CCC1	opening of the epoxide with water	-0.963	-0.500	8.5
N#CC(CC1CO1)C1CCC1 + methane, C -> methylcyclobutane, CC1CCC1 + N#CCCC1CO1	exchange of groups with methane	0.220	0.122	-2.1
N#CC(CC1CO1)C1CCC1 + hydrogen, [H][H] -> CCCCC(C#N)CC1CO1	opening of the four-membered ring with hydrogen	-1.454	-1.153	19.5
N#CC(CC1CO1)C1CCC1 + hydrogen, [H][H] -> CCC(C)C(C#N)CC1CO1	opening of the four-membered ring with hydrogen	-1.481	-1.162	19.6
N#CC(CC1CO1)C1CCC1 + water, O -> NC(=O)C(CC1CO1)C1CCC1	addition of water to the C≡N bond	-0.764	-0.282	4.8
N#CC(CC1CO1)C1CCC1 + methane, C -> ethyloxirane, CCC1CO1 + cyanomethylcyclobutane, N#CCC1CCC1	exchange of groups with methane	0.179	0.085	-1.4
N#CC(CC=O)C(F)F + chlorine, ClCl -> N#CC(Cl)(CC=O)C(F)F + hydrogen chloride, Cl	chlorination of a saturated carbon	-0.922	-0.882	14.9
N#CC(CC=O)C(F)F + hydrogen peroxide, OO -> N#CC(CC(=O)O)C(F)F + water, O	oxidation of the C(=O)-H group with hydrogen peroxide	-3.832	-3.781	63.9
N#CC(CC=O)C(F)F + methane, C -> propanal, CCC=O + N#CCC(F)F	exchange of groups with methane	0.091	-0.015	0.3
N#CC(CC=O)C(F)F + water, O -> NC(=O)C(CC=O)C(F)F	addition of water to the C≡N bond	-0.974	-0.464	7.8
N#CC(CC=O)C(F)F + methanol, CO -> COC(O)CC(C#N)C(F)F	addition of methanol to the carbonyl group	-0.535	0.011	-0.2
N#CC(CC=O)C(F)F + hydrogen, [H][H] -> N#CC(CCO)C(F)F	hydrogenation of the C=O bond	-0.831	-0.459	7.8
N#CC(CC=O)C(F)F + methylamine, CN -> CN=CCC(C#N)C(F)F + water, O	imine formation with methylamine	-0.292	-0.231	3.9
N#CC(CC=O)C(F)F + hydrogen cyanide, C#N -> N#CC(O)CC(C#N)C(F)F	addition of hydrogen cyanide to the carbonyl group	-0.549	-0.080	1.3
N#CC(CCl)CC1CO1 + water, O -> N#CC(CCl)CC(O)CO	opening of the epoxide with water	-0.998	-0.551	9.3
N#CC(CCl)CC1CO1 + chlorine, ClCl -> N#CC(CCl)C(Cl)C1CO1 + hydrogen chloride, Cl	chlorination of a saturated carbon	-1.232	-1.208	20.4
N#CC(CCl)CC1CO1 + methane, C -> ethyloxirane, CCC1CO1 + N#CCCCl	exchange of groups with methane	0.171	0.057	-1.0
N#CC(CCl)CC1CO1 + methane, C -> chloroethane, CCCl + N#CCCC1CO1	exchange of groups with methane	0.072	-0.037	0.6
N#CC(CCl)CC1CO1 + water, O -> N#CC(CO)CC1CO1 + hydrogen chloride, Cl	exchange of chlorine for hydroxyl	0.159	0.210	-3.5
N#CC(CCl)CC1CO1 -> C=C(C#N)CC1CO1 + hydrogen chloride, Cl	loss of hydrogen chloride	0.526	0.051	-0.9
N#CC(CCl)CC1CO1 + water, O -> NC(=O)C(CCl)CC1CO1	addition of water to the C≡N bond	-0.852	-0.379	6.4
N#CC(CCl)CC1CO1 + chlorine, ClCl -> N#CC(Cl)(CCl)CC1CO1 + hydrogen chloride, Cl	chlorination of a saturated carbon	-1.077	-1.040	17.6
N#CC(CCl)OC(F)(F)F + chlorine, ClCl -> N#CC(Cl)(CCl)OC(F)(F)F + hydrogen chloride, Cl	chlorination of a saturated carbon	-0.952	-0.909	15.4
N#CC(CCl)OC(F)(F)F + water, O -> NC(=O)C(CCl)OC(F)(F)F	addition of water to the C≡N bond	-1.098	-0.598	10.1
N#CC(CCl)OC(F)(F)F -> C=C(C#N)OC(F)(F)F + hydrogen chloride, Cl	loss of hydrogen chloride	0.513	0.065	-1.1
N#CC(CCl)OC(F)(F)F + methane, C -> CC(C#N)OC(F)(F)F + chloromethane, CCl	exchange of groups with methane	0.003	-0.056	0.9
N#CC(CCl)OC(F)(F)F + chlorine, ClCl -> N#CC(OC(F)(F)F)C(Cl)Cl + hydrogen chloride, Cl	chlorination of a saturated carbon	-1.024	-0.991	16.8
N#CC(CCl)OC(F)(F)F + methane, C -> chloroethane, CCCl + N#CCOC(F)(F)F	exchange of groups with methane	0.120	0.021	-0.4
N#CC(CCl)OC(F)(F)F + water, O -> N#CC(CO)OC(F)(F)F + hydrogen chloride, Cl	exchange of chlorine for hydroxyl	0.107	0.131	-2.2
N#CC(CCl)c1ccc(Cl)cc1 + chlorine, ClCl -> N#CC(CCl)c1ccc(Cl)cc1Cl + hydrogen chloride, Cl	chlorination of the aromatic ring	-1.242	-1.208	20.4
N#CC(CCl)c1ccc(Cl)cc1 + water, O -> N#CC(CO)c1ccc(Cl)cc1 + hydrogen chloride, Cl	exchange of chlorine for hydroxyl	0.145	0.162	-2.7
N#CC(CCl)c1ccc(Cl)cc1 + methane, C -> CC(C#N)c1ccc(Cl)cc1 + chloromethane, CCl	exchange of groups with methane	0.093	0.029	-0.5
N#CC(CCl)c1ccc(Cl)cc1 + nitric acid, O[N+](=O)[O-] -> N#CC(CCl)c1ccc(Cl)cc1[N+](=O)[O-] + water, O	nitration of the aromatic ring with nitric acid	-1.111	-1.022	17.3
N#CC(CCl)c1ccc(Cl)cc1 + chlorine, ClCl -> N#CC(Cl)(CCl)c1ccc(Cl)cc1 + hydrogen chloride, Cl	chlorination of a saturated carbon	-1.036	-0.995	16.8
N#CC(CCl)c1ccc(Cl)cc1 -> C=C(C#N)c1ccc(Cl)cc1 + hydrogen chloride, Cl	loss of hydrogen chloride	0.406	-0.052	0.9
N#CC(CCl)c1ccc(Cl)cc1 + chlorine, ClCl -> N#CC(c1ccc(Cl)cc1)C(Cl)Cl + hydrogen chloride, Cl	chlorination of a saturated carbon	-1.090	-1.056	17.8
N#CC(CCl)c1ccc(Cl)cc1 + methane, C -> chloroethane, CCCl + N#CCc1ccc(Cl)cc1	exchange of groups with methane	0.093	-0.016	0.3